Bond strengths, computed (isolated molecules, 298.15 K, ±0.5 kcal/mol)

COC1CCCC2CNCC21C(C)(C)C

bond  radicals formed                                    bond dissociation enthalpy (kcal/mol)
C-C   COC1CCCC2CNC[C]21 + tert-butyl radical (C[C](C)C)  74.1
C-O   methyl radical ([CH3]) + CC(C)(C)C12CNCC1CCCC2[O]  81.1
C-C   COC1CCCC2CNCC21[C](C)C + methyl radical ([CH3])    81.5
C-O   methoxy radical (C[O]) + CC(C)(C)C12[CH]CCCC1CNC2  81.7
C-H   COC1CCCC2[CH]NCC21C(C)(C)C + hydrogen atom ([H])   90.6
C-H   COC1CCCC2CN[CH]C21C(C)(C)C + hydrogen atom ([H])   90.8
C-H   CO[C]1CCCC2CNCC12C(C)(C)C + hydrogen atom ([H])    92.0
N-H   COC1CCCC2C[N]CC21C(C)(C)C + hydrogen atom ([H])    92.3
C-H   COC1CCC[C]2CNCC21C(C)(C)C + hydrogen atom ([H])    93.8
C-H   [CH2]OC1CCCC2CNCC21C(C)(C)C + hydrogen atom ([H])  94.8
C-H   COC1CC[CH]C2CNCC21C(C)(C)C + hydrogen atom ([H])   94.9
C-H   COC1C[CH]CC2CNCC21C(C)(C)C + hydrogen atom ([H])   95.6
C-H   COC1[CH]CCC2CNCC21C(C)(C)C + hydrogen atom ([H])   96.0
C-H   [CH2]C(C)(C)C12CNCC1CCCC2OC + hydrogen atom ([H])  101.1

CSc1ccc(C=O)s1

bond  radicals formed                           bond dissociation enthalpy (kcal/mol)
C-S   methyl radical ([CH3]) + O=Cc1ccc([S])s1  63.7
C-H   CSc1ccc([C]=O)s1 + hydrogen atom ([H])    90.1
C-S   C[S] + O=Cc1cc[c]s1                       90.8
C-H   [CH2]Sc1ccc(C=O)s1 + hydrogen atom ([H])  94.6
C-C   CSc1cc[c]s1 + formyl radical ([CH]=O)     103.7
C-H   CSc1c[c]c(C=O)s1 + hydrogen atom ([H])    115.7
C-H   CSc1[c]cc(C=O)s1 + hydrogen atom ([H])    116.5

CC(=O)NCC=Cc1cccc(C(N)=O)c1

bond  radicals formed                                        bond dissociation enthalpy (kcal/mol)
C-H   CC(=O)N[CH]C=Cc1cccc(C(N)=O)c1 + hydrogen atom ([H])   79.6
C-N   CC([NH])=O + [CH2]C=Cc1cccc(C(N)=O)c1                  79.9
C-C   methyl radical ([CH3]) + NC(=O)c1cccc(C=CCN[C]=O)c1    91.5
C-C   [CH2]NC(C)=O + [CH]=Cc1cccc(C(N)=O)c1                  98.1
C-H   [CH2]C(=O)NCC=Cc1cccc(C(N)=O)c1 + hydrogen atom ([H])  99.4
C-N   acetyl radical (C[C]=O) + [NH]CC=Cc1cccc(C(N)=O)c1     99.8
C-N   CC(=O)NCC=Cc1cccc([C]=O)c1 + amino radical ([NH2])     101.6
C-H   CC(=O)NCC=[C]c1cccc(C(N)=O)c1 + hydrogen atom ([H])    101.9
C-C   CC(=O)NCC=Cc1c[c]ccc1 + N[C]=O                         104.1
C-H   CC(=O)NC[C]=Cc1cccc(C(N)=O)c1 + hydrogen atom ([H])    108.3
N-H   CC(=O)[N]CC=Cc1cccc(C(N)=O)c1 + hydrogen atom ([H])    109.7
C-H   CC(=O)NCC=Cc1[c]c(C(N)=O)ccc1 + hydrogen atom ([H])    111.1
C-H   CC(=O)NCC=Cc1c[c]cc(C(N)=O)c1 + hydrogen atom ([H])    112.7
C-H   CC(=O)NCC=Cc1[c]ccc(C(N)=O)c1 + hydrogen atom ([H])    112.9
N-H   CC(=O)NCC=Cc1cccc(C([NH])=O)c1 + hydrogen atom ([H])   114.0
C-H   CC(=O)NCC=Cc1cc[c]c(C(N)=O)c1 + hydrogen atom ([H])    114.7
C-C   [CH]=CCNC(C)=O + NC(=O)c1c[c]ccc1                      120.6

CN(C)c1cccc(C=CCBr)c1

bond  radicals formed                                  bond dissociation enthalpy (kcal/mol)
C-Br  [CH2]C=Cc1cccc(N(C)C)c1 + bromine atom ([Br])    52.5
C-N   methyl radical ([CH3]) + C[N]c1cccc(C=CCBr)c1    70.1
C-H   CN(C)c1cccc(C=C[CH]Br)c1 + hydrogen atom ([H])   82.5
C-H   [CH2]N(C)c1cccc(C=CCBr)c1 + hydrogen atom ([H])  90.2
C-N   C[N]C + BrCC=Cc1c[c]ccc1                         94.7
C-C   [CH]=Cc1cccc(N(C)C)c1 + [CH2]Br                  101.3
C-H   CN(C)c1cccc([C]=CCBr)c1 + hydrogen atom ([H])    104.5
C-H   CN(C)c1cccc(C=[C]CBr)c1 + hydrogen atom ([H])    107.3
C-H   CN(C)c1[c]c(C=CCBr)ccc1 + hydrogen atom ([H])    110.8
C-H   CN(C)c1[c]ccc(C=CCBr)c1 + hydrogen atom ([H])    111.4
C-H   CN(C)c1c[c]cc(C=CCBr)c1 + hydrogen atom ([H])    112.3
C-H   CN(C)c1cc[c]c(C=CCBr)c1 + hydrogen atom ([H])    113.4
C-C   CN(C)c1c[c]ccc1 + [CH]=CCBr                      117.4

O=C(O)C(NC1CO1)B(O)O

bond  radicals formed                                bond dissociation enthalpy (kcal/mol)
C-N   O=C(O)[CH]B(O)O + [NH]C1CO1                    75.1
C-H   O=C(O)[C](NC1CO1)B(O)O + hydrogen atom ([H])   75.4
C-C   O=[C]O + OB(O)[CH]NC1CO1                       77.7
C-B   O=C(O)[CH]NC1CO1 + O[B]O                       86.8
C-N   [NH]C(B(O)O)C(=O)O + [CH]1CO1                  89.8
N-H   O=C(O)C([N]C1CO1)B(O)O + hydrogen atom ([H])   98.2
C-H   O=C(O)C(N[C]1CO1)B(O)O + hydrogen atom ([H])   100.9
C-H   O=C(O)C(NC1[CH]O1)B(O)O + hydrogen atom ([H])  102.5
C-O   O=[C]C(NC1CO1)B(O)O + hydroxyl radical ([OH])  110.0
O-H   [O]C(=O)C(NC1CO1)B(O)O + hydrogen atom ([H])   110.7
O-H   [O]B(O)C(NC1CO1)C(=O)O + hydrogen atom ([H])   121.6
B-O   O=C(O)C([B]O)NC1CO1 + hydroxyl radical ([OH])  151.6

[N-]=[N+]=CCc1ccc(F)cc1

bond  radicals formed                                   bond dissociation enthalpy (kcal/mol)
C-C   [CH]=[N+]=[N-] + [CH2]c1ccc(F)cc1                 73.4
C-H   [N-]=[N+]=C[CH]c1ccc(F)cc1 + hydrogen atom ([H])  76.3
C-C   [CH2]C=[N+]=[N-] + Fc1cc[c]cc1                    84.7
C-H   [N-]=[N+]=[C]Cc1ccc(F)cc1 + hydrogen atom ([H])   95.5
C-H   [N-]=[N+]=CCc1[c]cc(F)cc1 + hydrogen atom ([H])   112.9
C-H   [N-]=[N+]=CCc1c[c]c(F)cc1 + hydrogen atom ([H])   115.1
C-F   [N-]=[N+]=CCc1cc[c]cc1 + fluorine atom ([F])      126.6